Reaction enthalpies from bond strengths (computed, isolated molecules, 298.15 K, bond dissociation enthalpies in kcal/mol, ±0.5 kcal/mol)

N#CC(N)(Br)CO + [H][H] -> NC(Br)CO + C#N
Broken: C-C in N#CC(N)(Br)CO 108.6, H-H in [H][H] 104.1
Formed: C-H in NC(Br)CO 96.2, C-H in C#N 126.3
ΔH = 212.7 - 222.5 = -9.8 kcal/mol

CCC(C)(C)P(C)C + ClCl -> CCC(C)(Cl)P(C)C + CCl
Broken: C-C in CCC(C)(C)P(C)C 81.8, Cl-Cl in ClCl 57.8
Formed: C-Cl in CCC(C)(Cl)P(C)C 81.3, C-Cl in CCl 83.6
ΔH = 139.6 - 164.9 = -25.3 kcal/mol

CC(=O)OCOCCl + O -> CC(=O)OCO + OCCl
Broken: C-O in CC(=O)OCOCCl 88.0, O-H in O 118.6
Formed: C-O in CC(=O)OCO 100.7, O-H in OCCl 105.2
ΔH = 206.6 - 205.9 = 0.7 kcal/mol